## Reaction thermochemistry (computed, isolated molecules, 298.15 K, from a machine-learned potential, ±2 kJ/mol)

reaction: reaction enthalpy (kJ/mol) | Gibbs energy of reaction (kJ/mol) | log10 K
N=CCC(N)=O + water, O ⇌ ammonia, N + N=CCC(=O)O: 9 | 10 | -1.8
N=CCC(N)=O + hydrogen, [H][H] ⇌ NCCC(N)=O: -98 | -61 | 10.7
COC1CCC(C)CC1 + chlorine, ClCl ⇌ COC1(Cl)CCC(C)CC1 + hydrogen chloride, Cl: -151 | -145 | 25.4
COC1CCC(C)CC1 + chlorine, ClCl ⇌ COC1CCC(CCl)CC1 + hydrogen chloride, Cl: -121 | -118 | 20.7
OC1CNC1Cl + chlorine, ClCl ⇌ OC1CNC1(Cl)Cl + hydrogen chloride, Cl: -121 | -119 | 20.8
OC1CNC1Cl + chlorine, ClCl ⇌ OC1C(Cl)NC1Cl + hydrogen chloride, Cl: -134 | -133 | 23.2
CCC(Br)CC(=O)O + methanol, CO ⇌ CCC(Br)CC(=O)OC + water, O: -21 | -16 | 2.8
CCC(Br)CC(=O)O ⇌ CCC(C)Br + carbon dioxide, O=C=O: -32 | -76 | 13.3